## Calculated conformers (isolated molecules, atoms numbered as in the SMILES, hydrogens last, ±0.4 kJ/mol)

### C[Si](C)(C)CS(=O)(=O)[C@H]1C[C@H](OC(F)(F)F)CC[C@H]([N+](=O)[O-])N1

conformer	shape	relative energy (kJ/mol)
1	C1-Si2-C5-S6 -79°; Si2-C5-S6-O7 51°; C5-S6-C9-C10 170°; C10-C11-O12-C13 121°; C11-O12-C13-F14 59°	0.0
2	C1-Si2-C5-S6 -76°; Si2-C5-S6-O7 52°; C5-S6-C9-C10 169°; C10-C11-O12-C13 163°; C11-O12-C13-F14 -46°	2.6
3	C1-Si2-C5-S6 43°; Si2-C5-S6-O7 50°; C5-S6-C9-C10 169°; C10-C11-O12-C13 67°; C11-O12-C13-F14 41°	4.2
4	C1-Si2-C5-S6 -163°; Si2-C5-S6-O7 -51°; C5-S6-C9-C10 81°; C10-C11-O12-C13 100°; C11-O12-C13-F14 -178°; hydrogen bond N23-H···O8 2.20 Å	13.3
5	C1-Si2-C5-S6 70°; Si2-C5-S6-O7 -163°; C5-S6-C9-C10 77°; C10-C11-O12-C13 100°; C11-O12-C13-F14 -58°; hydrogen bond N23-H···O8 2.24 Å	15.7

### C[Si](C)(C)CS(=O)(=O)[C@H]1C[C@@H](OC(F)(F)F)CC[C@@H]([N+](=O)[O-])N1

conformer	shape	relative energy (kJ/mol)
1	C1-Si2-C5-S6 42°; Si2-C5-S6-O7 -80°; C5-S6-C9-C10 177°; C10-C11-O12-C13 -131°; C11-O12-C13-F14 -58°	0.0
2	C1-Si2-C5-S6 52°; Si2-C5-S6-O7 63°; C5-S6-C9-C10 -55°; C10-C11-O12-C13 -125°; C11-O12-C13-F14 -179°; hydrogen bond N23-H···O8 2.25 Å	0.8
3	C1-Si2-C5-S6 42°; Si2-C5-S6-O7 -83°; C5-S6-C9-C10 169°; C10-C11-O12-C13 -104°; C11-O12-C13-F14 177°	3.5
4	C1-Si2-C5-S6 162°; Si2-C5-S6-O7 -79°; C5-S6-C9-C10 170°; C10-C11-O12-C13 -101°; C11-O12-C13-F14 176°	3.5